Calculated bond dissociation enthalpies of N=C(C[SiH3])OCB(O)O (isolated molecules, 298.15 K, machine-learned potential, ±0.02 eV):

{"bond": "B-O", "radicals_formed": "N=C(C[SiH3])OC[B]O + hydroxyl radical ([OH])", "bond_dissociation_enthalpy_ev": 6.490}
{"bond": "O-H", "radicals_formed": "N=C(C[SiH3])OCB([O])O + hydrogen atom ([H])", "bond_dissociation_enthalpy_ev": 5.134}
{"bond": "C-B", "radicals_formed": "[CH2]OC(=N)C[SiH3] + O[B]O", "bond_dissociation_enthalpy_ev": 4.501}
{"bond": "N-H", "radicals_formed": "[N]=C(C[SiH3])OCB(O)O + hydrogen atom ([H])", "bond_dissociation_enthalpy_ev": 4.321}
{"bond": "C-O", "radicals_formed": "N=[C]C[SiH3] + [O]CB(O)O", "bond_dissociation_enthalpy_ev": 4.168}
{"bond": "C-H", "radicals_formed": "N=C([CH][SiH3])OCB(O)O + hydrogen atom ([H])", "bond_dissociation_enthalpy_ev": 4.107}
{"bond": "Si-H", "radicals_formed": "N=C(C[SiH2])OCB(O)O + hydrogen atom ([H])", "bond_dissociation_enthalpy_ev": 4.085}
{"bond": "C-C", "radicals_formed": "N=[C]OCB(O)O + [CH2][SiH3]", "bond_dissociation_enthalpy_ev": 4.076}
{"bond": "C-H", "radicals_formed": "N=C(C[SiH3])O[CH]B(O)O + hydrogen atom ([H])", "bond_dissociation_enthalpy_ev": 4.019}
{"bond": "C-Si", "radicals_formed": "[CH2]C(=N)OCB(O)O + [SiH3]", "bond_dissociation_enthalpy_ev": 3.547}
{"bond": "C-O", "radicals_formed": "N=C([O])C[SiH3] + [CH2]B(O)O", "bond_dissociation_enthalpy_ev": 3.276}